## Calculated binding of pairs of molecules (gas phase, best geometry found, against the relaxed molecules far apart, ±0.1 kcal/mol)

{"pair": "methanol (CO) with dimethyl sulfoxide (CS(C)=O)", "binding_energy_kcal_per_mol": 10.1}

16
CO and CS(C)=O, binding energy 10.1 kcal/mol
C 2.74 0.33 0.50
O 1.41 0.24 0.03
H 3.32 0.83 -0.26
H 2.81 0.90 1.43
H 3.17 -0.66 0.68
H 0.87 -0.22 0.69
C -1.28 -1.22 -1.11
S -1.81 -0.65 0.50
C -1.76 1.10 0.13
O -0.67 -0.92 1.43
H -1.21 -2.31 -1.05
H -2.03 -0.94 -1.85
H -0.31 -0.79 -1.34
H -0.75 1.36 -0.19
H -2.01 1.63 1.04
H -2.49 1.32 -0.65